# Calculated conformers (gas phase, atoms numbered as in the SMILES, hydrogens last, ±0.1 kcal/mol)

## C[C@H]1C[C@H](COc2ccccn2)C[C@](/C=N/O)(C(N)=O)C1

conformer: shape, energy above the lowest (kcal/mol)
- 1: C3-C4-C5-O6 64°; C4-C5-O6-C7 179°; C5-O6-C7-C8 178°; C13-C14-C15-N16 -20°; C15-N16-O17-H38 -178°; C1 on C2 equatorial; C5 on C4 axial; C15 on C14 equatorial; C18 on C14 axial, 0.00
- 2: C3-C4-C5-O6 -177°; C4-C5-O6-C7 -69°; C5-O6-C7-C8 169°; C13-C14-C15-N16 -7°; C15-N16-O17-H38 -171°, 1.07
- 3: C3-C4-C5-O6 68°; C4-C5-O6-C7 -105°; C5-O6-C7-C8 -178°; C13-C14-C15-N16 -130°; C15-N16-O17-H38 -177°; C1 on C2 equatorial; C5 on C4 axial; C15 on C14 equatorial; C18 on C14 axial, 1.60
- 4: C3-C4-C5-O6 -47°; C4-C5-O6-C7 -170°; C5-O6-C7-C8 177°; C13-C14-C15-N16 126°; C15-N16-O17-H38 179°; C1 on C2 equatorial; C5 on C4 axial; C15 on C14 equatorial; C18 on C14 axial, 1.92
- 5: C3-C4-C5-O6 171°; C4-C5-O6-C7 178°; C5-O6-C7-C8 -180°; C13-C14-C15-N16 -147°; C15-N16-O17-H38 -180°; hydrogen bond N19-H···N16 1.96 Å, 3.32

## C[C@H]1C[C@H](COc2ccccn2)C[C@](/C=N\O)(C(N)=O)C1

- 1: C3-C4-C5-O6 61°; C4-C5-O6-C7 80°; C5-O6-C7-C8 -179°; C13-C14-C15-N16 166°; C15-N16-O17-H38 -178°; C1 on C2 axial; C5 on C4 equatorial; C15 on C14 axial; C18 on C14 equatorial; hydrogen bond N19-H···O17 1.96 Å, 0.00
- 2: C3-C4-C5-O6 -60°; C4-C5-O6-C7 -102°; C5-O6-C7-C8 179°; C13-C14-C15-N16 -37°; C15-N16-O17-H38 178°; C1 on C2 axial; C5 on C4 equatorial; C15 on C14 axial; C18 on C14 equatorial; hydrogen bond N19-H···O17 2.06 Å, 1.43
- 3: C3-C4-C5-O6 174°; C4-C5-O6-C7 -80°; C5-O6-C7-C8 177°; C13-C14-C15-N16 -68°; C15-N16-O17-H38 179°, 2.66
- 4: C3-C4-C5-O6 58°; C4-C5-O6-C7 -179°; C5-O6-C7-C8 179°; C13-C14-C15-N16 -68°; C15-N16-O17-H38 179°, 3.07
- 5: C3-C4-C5-O6 64°; C4-C5-O6-C7 81°; C5-O6-C7-C8 -179°; C13-C14-C15-N16 162°; C15-N16-O17-H38 -179°; hydrogen bond N19-H···O17 2.00 Å, 3.64

## C[C@H]1C[C@H](COc2ccccn2)C[C@@](/C=N\O)(C(N)=O)C1

- 1: C3-C4-C5-O6 176°; C4-C5-O6-C7 176°; C5-O6-C7-C8 -179°; C13-C14-C15-N16 73°; C15-N16-O17-H38 180°; C1 on C2 axial; C5 on C4 equatorial; C15 on C14 equatorial; C18 on C14 axial, 0.00
- 2: C3-C4-C5-O6 174°; C4-C5-O6-C7 179°; C5-O6-C7-C8 -179°; C13-C14-C15-N16 -57°; C15-N16-O17-H38 -179°; C1 on C2 axial; C5 on C4 equatorial; C15 on C14 equatorial; C18 on C14 axial, 0.25
- 3: C3-C4-C5-O6 65°; C4-C5-O6-C7 -133°; C5-O6-C7-C8 180°; C13-C14-C15-N16 73°; C15-N16-O17-H38 179°; C1 on C2 axial; C5 on C4 equatorial; C15 on C14 equatorial; C18 on C14 axial, 1.09
- 4: C3-C4-C5-O6 58°; C4-C5-O6-C7 -177°; C5-O6-C7-C8 -179°; C13-C14-C15-N16 67°; C15-N16-O17-H38 180°, 1.15
- 5: C3-C4-C5-O6 -180°; C4-C5-O6-C7 177°; C5-O6-C7-C8 180°; C13-C14-C15-N16 173°; C15-N16-O17-H38 -180°, 1.29

## C[C@H]1C[C@@H](COc2ccccn2)C[C@](/C=N/O)(C(N)=O)C1

- 1: C3-C4-C5-O6 -61°; C4-C5-O6-C7 178°; C5-O6-C7-C8 180°; C13-C14-C15-N16 140°; C15-N16-O17-H38 177°; C1 on C2 equatorial; C5 on C4 equatorial; C15 on C14 equatorial; C18 on C14 axial, 0.00
- 2: C3-C4-C5-O6 62°; C4-C5-O6-C7 178°; C5-O6-C7-C8 180°; C13-C14-C15-N16 -19°; C15-N16-O17-H38 -177°; C1 on C2 equatorial; C5 on C4 equatorial; C15 on C14 equatorial; C18 on C14 axial, 0.04
- 3: C3-C4-C5-O6 -176°; C4-C5-O6-C7 -180°; C5-O6-C7-C8 -179°; C13-C14-C15-N16 137°; C15-N16-O17-H38 177°; C1 on C2 equatorial; C5 on C4 equatorial; C15 on C14 equatorial; C18 on C14 axial, 0.10
- 4: C3-C4-C5-O6 63°; C4-C5-O6-C7 -180°; C5-O6-C7-C8 -179°; C13-C14-C15-N16 -117°; C15-N16-O17-H38 177°; C1 on C2 equatorial; C5 on C4 equatorial; C15 on C14 equatorial; C18 on C14 axial, 0.95
- 5: C3-C4-C5-O6 -61°; C4-C5-O6-C7 179°; C5-O6-C7-C8 -179°; C13-C14-C15-N16 -114°; C15-N16-O17-H38 178°; C1 on C2 equatorial; C5 on C4 equatorial; C15 on C14 equatorial; C18 on C14 axial, 1.16

## C[C@H]1C[C@H](COc2cccs2)[C@H](C(=O)OP(C)C)[C@@H]([P@@](C)CO)C1

- 1: C3-C4-C5-O6 157°; C4-C5-O6-C7 -76°; C5-O6-C7-C8 -4°; C4-C12-C13-O14 -111°; C12-C13-O15-P16 -172°; C1 on C2 equatorial; C5 on C4 axial; C13 on C12 equatorial; P20 on C19 equatorial, 0.00
- 2: C3-C4-C5-O6 59°; C4-C5-O6-C7 67°; C5-O6-C7-C8 -136°; C4-C12-C13-O14 -111°; C12-C13-O15-P16 -167°; C1 on C2 equatorial; C5 on C4 axial; C13 on C12 equatorial; P20 on C19 equatorial, 0.83
- 3: C3-C4-C5-O6 56°; C4-C5-O6-C7 177°; C5-O6-C7-C8 179°; C4-C12-C13-O14 -98°; C12-C13-O15-P16 180°; C1 on C2 equatorial; C5 on C4 axial; C13 on C12 equatorial; P20 on C19 equatorial, 2.01
- 4: C3-C4-C5-O6 -64°; C4-C5-O6-C7 -178°; C5-O6-C7-C8 -2°; C4-C12-C13-O14 -77°; C12-C13-O15-P16 -173°; C1 on C2 equatorial; C5 on C4 axial; C13 on C12 equatorial; P20 on C19 equatorial, 2.54
- 5: C3-C4-C5-O6 144°; C4-C5-O6-C7 179°; C5-O6-C7-C8 -4°; C4-C12-C13-O14 -83°; C12-C13-O15-P16 175°; C1 on C2 equatorial; C5 on C4 axial; C13 on C12 equatorial; P20 on C19 equatorial, 3.52

## C[C@H]1C[C@H](COc2cccs2)[C@@H](C(=O)OP(C)C)[C@H]([P@@](C)CO)C1

- 1: C3-C4-C5-O6 -70°; C4-C5-O6-C7 -162°; C5-O6-C7-C8 -15°; C4-C12-C13-O14 56°; C12-C13-O15-P16 -177°; C1 on C2 axial; C5 on C4 equatorial; C13 on C12 equatorial; P20 on C19 equatorial, 0.00
- 2: C3-C4-C5-O6 60°; C4-C5-O6-C7 77°; C5-O6-C7-C8 2°; C4-C12-C13-O14 -128°; C12-C13-O15-P16 171°; C1 on C2 axial; C5 on C4 equatorial; C13 on C12 equatorial; P20 on C19 equatorial; hydrogen bond O23-H···O14 2.18 Å, 0.62
- 3: C3-C4-C5-O6 61°; C4-C5-O6-C7 66°; C5-O6-C7-C8 -126°; C4-C12-C13-O14 -120°; C12-C13-O15-P16 -165°; C1 on C2 axial; C5 on C4 equatorial; C13 on C12 equatorial; P20 on C19 equatorial, 1.34
- 4: C3-C4-C5-O6 62°; C4-C5-O6-C7 179°; C5-O6-C7-C8 -1°; C4-C12-C13-O14 -114°; C12-C13-O15-P16 177°; C1 on C2 axial; C5 on C4 equatorial; C13 on C12 equatorial; P20 on C19 equatorial, 2.53
- 5: C3-C4-C5-O6 65°; C4-C5-O6-C7 -106°; C5-O6-C7-C8 4°; C4-C12-C13-O14 -117°; C12-C13-O15-P16 176°; C1 on C2 axial; C5 on C4 equatorial; C13 on C12 equatorial; P20 on C19 equatorial, 3.74